# Geometry (calculated, gas phase, Å, at the energy minimum)

19
C5H8N2O4
C -1.679 -1.837 -0.868
O -2.422 -2.474 -1.590
O -0.735 1.701 1.210
H -3.073 -0.680 0.002
O 0.599 -1.398 0.009
H 0.142 -1.882 -1.957
N -2.099 -0.922 0.032
H 1.579 -0.019 1.542
H 0.112 3.515 1.039
N 1.649 0.456 0.658
C -0.187 -2.111 -0.947
H 2.299 2.276 1.434
C 1.598 1.892 0.692
H -0.030 -3.164 -0.738
H -1.470 -0.295 0.502
C 0.939 -0.144 -0.349
C 0.214 2.418 1.006
O 0.666 0.376 -1.401
H 1.898 2.293 -0.276
SMILES: NC(=O)COC(=O)NCC=O

18
C4H8N2O3S
O 1.908 -2.464 -2.160
S -0.769 3.291 0.366
C 0.312 -2.066 -0.435
H -0.135 -2.954 -0.865
H 1.865 -0.042 -0.145
N 2.120 -0.534 -0.985
C -1.716 1.945 1.144
N -1.723 0.701 0.425
H -2.736 2.308 1.227
H 2.957 -0.293 -1.484
H -2.322 0.602 -0.377
H -1.321 1.768 2.138
O -0.715 -1.066 -0.461
O 0.322 0.075 1.203
C -0.619 -0.084 0.449
H 0.430 2.771 0.651
C 1.526 -1.710 -1.286
H 0.618 -2.248 0.595
SMILES: NC(=O)COC(=O)NCS

19
C4H7N3O5
H -0.136 1.543 3.181
O -1.605 1.434 0.525
N -0.998 2.091 1.356
H -1.569 -0.185 -2.760
H 0.880 -2.900 -1.165
C 0.894 -1.815 -1.157
H 1.904 -1.455 -1.325
O -1.203 3.254 1.636
H -1.210 -0.205 -1.074
O 0.436 -1.430 0.145
N -1.057 -0.580 -1.992
C 0.024 -1.327 -2.303
N 0.285 0.060 1.788
H 1.016 1.988 1.888
O 0.324 -1.658 -3.432
O 1.496 0.561 -0.084
H -0.423 -0.585 2.095
C 0.132 1.413 2.138
C 0.810 -0.204 0.540
SMILES: NC(=O)COC(=O)NC[N+](=O)[O-]

18
C4H9BrN2O2
O -1.584 -1.112 -1.061
H -1.810 -1.244 -3.114
H -0.162 -0.714 0.769
H -3.076 -0.317 -2.255
H 2.568 -0.111 0.722
C -2.402 -1.164 -2.210
H 0.273 1.879 0.917
Br -3.470 -2.757 -2.068
N 1.423 -0.058 2.452
C 0.841 1.101 0.397
C 1.975 0.616 1.277
O -0.804 0.846 -1.897
H 1.042 0.618 3.102
H 2.143 -0.565 2.948
C -0.791 -0.002 -1.033
H 1.222 1.536 -0.524
H 2.623 1.464 1.517
N -0.010 -0.017 0.060
SMILES: NCCNC(=O)OCBr

21
C5H9F3N2O2
O 1.820 0.749 0.190
C 0.725 -1.854 0.056
C 0.220 2.877 0.350
H -2.035 -3.646 0.460
C 0.630 0.564 0.288
H 0.902 -1.984 -1.017
F 0.290 4.739 -1.049
C -0.086 -3.017 0.591
F -1.519 3.564 -1.093
H -0.212 3.468 1.154
C -0.191 3.494 -0.966
O -0.294 1.567 0.432
N 0.008 -0.626 0.311
H 1.305 2.874 0.411
F 0.274 2.801 -2.005
H 0.464 -3.945 0.409
N -1.421 -2.993 -0.005
H -0.996 -0.657 0.247
H 1.696 -1.801 0.543
H -0.200 -2.902 1.669
H -1.379 -3.272 -0.977
SMILES: NCCNC(=O)OCC(F)(F)F

22
C5H11N3O3
H -0.388 -1.499 -3.270
C 1.149 -0.053 -3.406
H 0.572 1.043 2.119
C -1.044 -0.057 3.014
O -0.431 1.335 -0.907
H 2.510 1.430 -3.231
N -0.255 -1.248 3.326
H -0.099 -1.209 0.926
C -0.278 0.181 -0.548
H 1.164 1.539 -2.121
H -0.750 -1.850 3.968
H -0.944 0.170 -2.960
H 0.613 -0.990 3.777
C -0.151 -0.558 -2.790
N -0.314 -0.248 0.722
C -0.416 0.665 1.837
H -1.139 0.644 3.849
H -1.020 1.516 1.535
O -0.054 -0.849 -1.393
H -2.045 -0.382 2.735
O 1.621 -0.600 -4.385
N 1.701 1.021 -2.799
SMILES: NCCNC(=O)OCC(N)=O